## Proton affinity by substituent, calculated (gas phase, 298.15 K, machine-learned potential, ±0.02 eV)

substituent      molecule                        product                             proton affinity (eV)
cyano            CC(C)(C)c1ccnc(C#N)n1           CC(C)(C)c1ccnc(C#N)[nH+]1           9.024
nitro            CC(C)(C)c1ccnc([N+](=O)[O-])n1  CC(C)(C)c1ccnc([N+](=O)[O-])[nH+]1  9.096
trifluoromethyl  CC(C)(C)c1ccnc(C(F)(F)F)n1      CC(C)(C)c1ccnc(C(F)(F)F)[nH+]1      9.205
fluoro           CC(C)(C)c1ccnc(F)n1             CC(C)(C)c1ccnc(F)[nH+]1             9.216
bromo            CC(C)(C)c1ccnc(Br)n1            CC(C)(C)c1ccnc(Br)[nH+]1            9.393
chloro           CC(C)(C)c1ccnc(Cl)n1            CC(C)(C)c1ccnc(Cl)[nH+]1            9.394
methylsulfonyl   CC(C)(C)c1ccnc(S(C)(=O)=O)n1    CC(C)(C)c1ccnc(S(C)(=O)=O)[nH+]1    9.435
carboxy          CC(C)(C)c1ccnc(C(=O)O)n1        CC(C)(C)c1ccnc(C(=O)O)[nH+]1        9.530
mercapto         CC(C)(C)c1ccnc(S)n1             CC(C)(C)c1ccnc(S)[nH+]1             9.553
formyl           CC(C)(C)c1ccnc(C=O)n1           CC(C)(C)c1ccnc(C=O)[nH+]1           9.580
H                CC(C)(C)c1ccncn1                CC(C)(C)c1ccnc[nH+]1                9.589
ethynyl          C#Cc1nccc(C(C)(C)C)n1           C#Cc1nccc(C(C)(C)C)[nH+]1           9.606
hydroxy          CC(C)(C)c1ccnc(O)n1             CC(C)(C)c1ccnc(O)[nH+]1             9.622
acetoxy          CC(=O)Oc1nccc(C(C)(C)C)n1       CC(=O)Oc1nccc(C(C)(C)C)[nH+]1       9.737
methyl           Cc1nccc(C(C)(C)C)n1             Cc1nccc(C(C)(C)C)[nH+]1             9.751
vinyl            C=Cc1nccc(C(C)(C)C)n1           C=Cc1nccc(C(C)(C)C)[nH+]1           9.759
methylthio       CSc1nccc(C(C)(C)C)n1            CSc1nccc(C(C)(C)C)[nH+]1            9.761
cyclopropyl      CC(C)(C)c1ccnc(C2CC2)n1         CC(C)(C)c1ccnc(C2CC2)[nH+]1         9.766
amino            CC(C)(C)c1ccnc(N)n1             CC(C)(C)c1ccnc(N)[nH+]1             9.770
ethyl            CCc1nccc(C(C)(C)C)n1            CCc1nccc(C(C)(C)C)[nH+]1            9.792
methoxycarbonyl  COC(=O)c1nccc(C(C)(C)C)n1       COC(=O)c1nccc(C(C)(C)C)[nH+]1       9.797
acetyl           CC(=O)c1nccc(C(C)(C)C)n1        CC(=O)c1nccc(C(C)(C)C)[nH+]1        9.807
phenyl           CC(C)(C)c1ccnc(-c2ccccc2)n1     CC(C)(C)c1ccnc(-c2ccccc2)[nH+]1     9.817
methoxy          COc1nccc(C(C)(C)C)n1            COc1nccc(C(C)(C)C)[nH+]1            9.823
hydroxymethyl    CC(C)(C)c1ccnc(CO)n1            CC(C)(C)c1ccnc(CO)[nH+]1            9.834
isopropyl        CC(C)c1nccc(C(C)(C)C)n1         CC(C)c1nccc(C(C)(C)C)[nH+]1         9.839
carbamoyl        CC(C)(C)c1ccnc(C(N)=O)n1        CC(C)(C)c1ccnc(C(N)=O)[nH+]1        9.862
tert-butyl       CC(C)(C)c1ccnc(C(C)(C)C)n1      CC(C)(C)c1ccnc(C(C)(C)C)[nH+]1      9.948
benzyl           CC(C)(C)c1ccnc(Cc2ccccc2)n1     CC(C)(C)c1ccnc(Cc2ccccc2)[nH+]1     10.009
dimethylamino    CN(C)c1nccc(C(C)(C)C)n1         CN(C)c1nccc(C(C)(C)C)[nH+]1         10.052
acetamido        CC(=O)Nc1nccc(C(C)(C)C)n1       CC(=O)Nc1nccc(C(C)(C)C)[nH+]1       10.101
aminomethyl      CC(C)(C)c1ccnc(CN)n1            CC(C)(C)c1ccnc(CN)[nH+]1            10.103